Vibrations of C=CCC/C(=N/C)c1ccc([N+](=O)[O-])cc1, C12H14N2O2 (calculated, isolated molecules, harmonic)

Vibrational wavenumbers, cm⁻¹: 24, 38, 56, 61, 75, 103, 120, 148, 159, 202, 248, 276, 286, 346, 362, 411, 416, 444, 486, 522, 559, 586, 629, 646, 669, 716, 747, 778, 853, 856, 866, 874, 930, 939, 956, 988, 999, 1011, 1016, 1034, 1038, 1088, 1117, 1123, 1132, 1142, 1178, 1197, 1230, 1239, 1299, 1319, 1324, 1340, 1352, 1372, 1386, 1430, 1440, 1459, 1476, 1490, 1493, 1511, 1530, 1584, 1645, 1650, 1694, 1709, 3023, 3032, 3040, 3078, 3098, 3109, 3116, 3137, 3148, 3191, 3199, 3233, 3234, 3235
Zero-point energy: 636 kJ/mol
Entropy at 298.15 K (vibrations below 60 cm^-1 counted as 60): 530.2 J/(mol K)
Rotational constants (GHz): 0.904, 0.291, 0.272